## Computed tautomeric equilibria (gas phase, 298.15 K, ±1.5 kJ/mol)

tautomer A: tautomer B | ΔH (A to B) (kJ/mol) | ΔG (A to B) (kJ/mol)
NC(=O)C1CC1C(F)(F)F: N=C(O)C1CC1C(F)(F)F | 61.2 | 63.8
NC(=O)C1CC1C(F)(F)F: NC(O)=C1CC1C(F)(F)F | 145.6 | 145.4
NC1CC1C(=O)O: NC1CC1=C(O)O | 165.5 | 161.1
NCC1CC1C(N)=O: N=C(O)C1CC1CN | 55.5 | 58.9
NCC1CC1C(N)=O: NCC1CC1=C(N)O | 131.1 | 136.5
O=C(O)C1CC1: OC(O)=C1CC1 | 164.6 | 160.4